Electron affinities of radicals, calculated (gas phase, 298.15 K, ±3 kJ/mol)

radical                                               anion                                                   electron affinity (kJ/mol)
C=Cn1nnc(N[O])n1                                      C=Cn1nnc(N[O-])n1                                       144
C=Cn1nnc([N]O)n1                                      C=Cn1nnc([N-]O)n1                                       200
C=Cn1nc(C)c(CN)c1[O]                                  C=Cn1nc(C)c(CN)c1[O-]                                   241
[CH2]C(=O)C(O)CN(C(=O)c1ncsn1)c1nnn(C=C)n1            C=Cn1nnc(N(CC(O)C([CH2-])=O)C(=O)c2ncsn2)n1             242
C=Cn1nnc(N(CC([O])C(C)=O)C(=O)c2ncsn2)n1              C=Cn1nnc(N(CC([O-])C(C)=O)C(=O)c2ncsn2)n1               265
C=Cn1nc(Br)nc1[NH]                                    C=Cn1nc(Br)nc1[NH-]                                     266
[CH2]S(=O)(=O)C1c2c(nnn2C=C)CSC1(C(N)=O)C(=O)OB(O)O   C=Cn1nnc2c1C(S([CH2-])(=O)=O)C(C(N)=O)(C(=O)OB(O)O)SC2  296
C=Cn1nnc2c1[C](S(C)(=O)=O)C(C(N)=O)(C(=O)OB(O)O)SC2   C=Cn1nnc2c1[C-](S(C)(=O)=O)C(C(N)=O)(C(=O)OB(O)O)SC2    329
C=Cn1ccc2c1CC([Si](C)(CB([O])O)CC(F)(F)F)C2           C=Cn1ccc2c1CC([Si](C)(CB([O-])O)CC(F)(F)F)C2            338
C=Cn1nnc2c1C(S(C)(=O)=O)C(C([NH])=O)(C(=O)OB(O)O)SC2  C=Cn1nnc2c1C(S(C)(=O)=O)C(C([NH-])=O)(C(=O)OB(O)O)SC2   398
C=Cn1nnc2c1C(S(C)(=O)=O)C(C(N)=O)(C(=O)OB([O])O)SC2   C=Cn1nnc2c1C(S(C)(=O)=O)C(C(N)=O)(C(=O)OB([O-])O)SC2    442